Calculated positions (bohr), a molecule relaxed and distorted. Atoms in the order of the SMILES, hydrogens last

CC(=O)CCC(=O)C[C@@H](O)c1ccco1

Relaxed:
atom x y z
C1 2.727 -5.635 -6.513
C2 2.685 -3.930 -4.239
O3 2.419 -1.662 -4.416
C4 2.965 -5.186 -1.682
C5 2.797 -3.265 0.434
C6 0.220 -2.027 0.507
O7 -1.665 -3.200 -0.085
C8 0.101 0.665 1.420
C9 -2.584 1.707 1.427
O10 -4.178 0.290 3.034
C11 -2.647 4.360 2.359
C12 -3.888 5.497 4.285
C13 -3.160 8.108 4.201
C14 -1.538 8.335 2.237
O15 -1.193 6.056 1.083
H16 2.701 -4.517 -8.232
H17 4.394 -6.844 -6.476
H18 1.078 -6.870 -6.461
H19 1.483 -6.607 -1.499
H20 4.766 -6.194 -1.640
H21 3.071 -4.185 2.263
H22 4.249 -1.821 0.242
H23 0.896 0.750 3.326
H24 1.318 1.801 0.202
H25 -3.298 1.654 -0.515
H26 -4.278 -1.359 2.274
H27 -5.159 4.581 5.575
H28 -3.767 9.604 5.436
H29 -0.513 9.894 1.441

0.0171 hartree higher:
atom x y z
C1 2.727 -5.635 -6.513
C2 2.685 -3.930 -4.239
O3 2.440 -1.844 -4.401
C4 2.965 -5.186 -1.682
C5 2.797 -3.265 0.434
C6 0.220 -2.027 0.507
O7 -1.665 -3.200 -0.085
C8 0.101 0.665 1.420
C9 -2.584 1.707 1.427
O10 -4.178 0.290 3.034
C11 -2.647 4.360 2.359
C12 -3.888 5.497 4.285
C13 -3.160 8.108 4.201
C14 -1.538 8.335 2.237
O15 -1.193 6.056 1.083
H16 2.701 -4.517 -8.232
H17 4.394 -6.844 -6.476
H18 1.078 -6.870 -6.461
H19 1.483 -6.607 -1.499
H20 4.766 -6.194 -1.640
H21 3.071 -4.185 2.263
H22 4.249 -1.821 0.242
H23 0.896 0.750 3.326
H24 1.318 1.801 0.202
H25 -3.298 1.654 -0.515
H26 -4.278 -1.359 2.274
H27 -5.159 4.581 5.575
H28 -3.767 9.604 5.436
H29 -0.513 9.894 1.441